Calculated electron affinities of radicals (gas phase, 298.15 K, ±2 kJ/mol)

radical: anion; electron affinity (kJ/mol)
- CP(C[N]OC=NO)c1c(F)cc(Cl)c2nccnc12: CP(C[N-]OC=NO)c1c(F)cc(Cl)c2nccnc12; 177.8
- CP(CNOC=N[O])c1c(F)cc(Cl)c2nccnc12: CP(CNOC=N[O-])c1c(F)cc(Cl)c2nccnc12; 217.4
- CP(C[O])C12NCCC1CNCN2: CP(C[O-])C12NCCC1CNCN2; 225.8
- CP(CO)C12[N]CCC1CNCN2: CP(CO)C12[N-]CCC1CNCN2; 156.0
- CP(CO)C12NCCC1C[N]CN2: CP(CO)C12NCCC1C[N-]CN2; 138.5
- CP(CO)C12[N]CNCC1CCN2: CP(CO)C12[N-]CNCC1CCN2; 198.6
- CP(CO)OC(=O)OC(CCO)c1cnc(SB([O])O)o1: CP(CO)OC(=O)OC(CCO)c1cnc(SB([O-])O)o1; 369.1
- CP(C[O])c1nn[nH]n1: CP(C[O-])c1nn[nH]n1; 220.5
- CP(CO)C1=N[N]N=N1: CP(CO)c1nn[n-]n1; 402.0
- CP(COCCCc1ccc([Si](C)(C)C)cc1)C1=CC=C[N]1: CP(COCCCc1ccc([Si](C)(C)C)cc1)c1ccc[n-]1; 251.4